## Calculated torsional profiles (gas phase, the rest relaxed at each angle, atoms numbered as in the SMILES, hydrogens last, ±0.004 eV)

### N#C/C=C/c1ccc(C(F)(F)F)cc1

C7-C8-C9-F10 angle (degrees): torsional energy (eV)
- 0: 0.004
- 30: 0.001
- 60: 0.000
- 90: 0.001
- 120: 0.004
- 150: 0.001
- 180: 0.000
- 210: 0.001
- 240: 0.004
- 270: 0.001
- 300: 0.000
- 330: 0.001

### N#Cc1ccc(C=C=O)cc1

C5-C6-C7-C8 angle (degrees): torsional energy (eV)
- 0: 0.000
- 30: 0.033
- 60: 0.124
- 90: 0.190
- 120: 0.125
- 150: 0.034
- 180: 0.000
- 210: 0.034
- 240: 0.125
- 270: 0.190
- 300: 0.124
- 330: 0.033

### C#CCc1nccc(C2CCC2)n1

C2-C3-C4-N5 angle (degrees): torsional energy (eV)
- 0: 0.034
- 30: 0.030
- 60: 0.013
- 90: 0.000
- 120: 0.006
- 150: 0.020
- 180: 0.026
- 210: 0.020
- 240: 0.006
- 270: 0.000
- 300: 0.013
- 330: 0.030

### N#CCC(=O)Cl

C2-C3-C4-O5 angle (degrees): torsional energy (eV)
- 0: 0.000
- 30: 0.035
- 60: 0.081
- 90: 0.058
- 120: 0.026
- 150: 0.038
- 180: 0.059
- 210: 0.038
- 240: 0.026
- 270: 0.058
- 300: 0.081
- 330: 0.035

### Brc1ncccc1[C@@H]1CO1

C6-C7-C8-C9 angle (degrees): torsional energy (eV)
- 0: 0.145
- 30: 0.066
- 60: 0.005
- 90: 0.014
- 120: 0.093
- 150: 0.232
- 180: 0.290
- 210: 0.219
- 240: 0.254
- 270: 0.291
- 300: 0.180
- 330: 0.132